Calculated proton affinities (gas phase, 298.15 K, ±3 kJ/mol)

**COC(C=NO)[Si](C)(CN)c1ncsc1O**

| ion formed | atom | proton affinity (kJ/mol) |
| --- | --- | --- |
| COC(C=NO)[Si](C)(CN)c1[nH+]csc1O | N | 993 |
| COC(C=NO)[Si](C)(C[NH3+])c1ncsc1O | N | 988 |

**COC(CC1CCCO1)Oc1cc(NN)c2cccc(SC)c2c1**

| ion formed | atom | proton affinity (kJ/mol) |
| --- | --- | --- |
| COC(CC1CCC[OH+]1)Oc1cc(NN)c2cccc(SC)c2c1 | O | 909 |
| C[OH+]C(CC1CCCO1)Oc1cc(NN)c2cccc(SC)c2c1 | O | 905 |
| COC(CC1CCCO1)Oc1cc([NH2+]N)c2cccc(SC)c2c1 | N | 904 |
| COC(CC1CCCO1)Oc1cc(N[NH3+])c2cccc(SC)c2c1 | N | 882 |
| COC(CC1CCCO1)[OH+]c1cc(NN)c2cccc(SC)c2c1 | O | 879 |
| COC(CC1CCCO1)Oc1cc(NN)c2cccc([SH+]C)c2c1 | S | 875 |